A relaxed molecule, computed positions (Å). Atoms in the order of the SMILES, hydrogens last

CCC(CCF)(OC)OC:

atom  x (Å)   y (Å)   z (Å)
C1    -2.303  -0.346  0.775
C2    -1.374  0.444   -0.133
C3    0.068   -0.045  -0.116
C4    0.739   0.046   1.252
C5    0.875   1.446   1.797
F6    -0.338  1.890   2.320
O7    0.720   0.767   -1.076
C8    2.091   0.483   -1.293
O9    0.185   -1.412  -0.453
C10   -0.387  -1.782  -1.695
H11   -2.062  -0.184  1.823
H12   -2.240  -1.415  0.574
H13   -3.335  -0.032  0.624
H14   -1.717  0.405   -1.167
H15   -1.370  1.495   0.150
H16   1.731   -0.398  1.168
H17   0.186   -0.569  1.961
H18   1.597   1.475   2.611
H19   1.169   2.151   1.020
H20   2.260   -0.585  -1.430
H21   2.715   0.838   -0.470
H22   2.373   1.015   -2.197
H23   -0.079  -1.103  -2.491
H24   -1.478  -1.802  -1.646
H25   -0.025  -2.782  -1.910